Effects of one substituent (calculated, gas phase, 298.15 K, ±0.5 kcal/mol)

Bond dissociation enthalpy

{"substituent": "aminomethyl", "molecule": "COc1cccc(CCCN)c1", "product": "COc1c[c]cc(CCCN)c1 + [H]", "bond_dissociation_enthalpy_kcal_per_mol": 112.3}
{"substituent": "phenyl", "molecule": "COc1cccc(CCc2ccccc2)c1", "product": "COc1c[c]cc(CCc2ccccc2)c1 + [H]", "bond_dissociation_enthalpy_kcal_per_mol": 112.3}
{"substituent": "ethynyl", "molecule": "C#CCCc1cccc(OC)c1", "product": "C#CCCc1c[c]cc(OC)c1 + [H]", "bond_dissociation_enthalpy_kcal_per_mol": 112.4}
{"substituent": "nitro", "molecule": "COc1cccc(CC[N+](=O)[O-])c1", "product": "COc1c[c]cc(CC[N+](=O)[O-])c1 + [H]", "bond_dissociation_enthalpy_kcal_per_mol": 112.7}
{"substituent": "acetoxy", "molecule": "COc1cccc(CCOC(C)=O)c1", "product": "COc1c[c]cc(CCOC(C)=O)c1 + [H]", "bond_dissociation_enthalpy_kcal_per_mol": 112.3}
{"substituent": "ethyl", "molecule": "CCCCc1cccc(OC)c1", "product": "CCCCc1c[c]cc(OC)c1 + [H]", "bond_dissociation_enthalpy_kcal_per_mol": 112.2}
{"substituent": "benzyl", "molecule": "COc1cccc(CCCc2ccccc2)c1", "product": "COc1c[c]cc(CCCc2ccccc2)c1 + [H]", "bond_dissociation_enthalpy_kcal_per_mol": 112.4}
{"substituent": "H", "molecule": "CCc1cccc(OC)c1", "product": "CCc1c[c]cc(OC)c1 + [H]", "bond_dissociation_enthalpy_kcal_per_mol": 112.2}
{"substituent": "acetyl", "molecule": "COc1cccc(CCC(C)=O)c1", "product": "COc1c[c]cc(CCC(C)=O)c1 + [H]", "bond_dissociation_enthalpy_kcal_per_mol": 112.4}
{"substituent": "tert-butyl", "molecule": "COc1cccc(CCC(C)(C)C)c1", "product": "COc1c[c]cc(CCC(C)(C)C)c1 + [H]", "bond_dissociation_enthalpy_kcal_per_mol": 112.2}
{"substituent": "bromo", "molecule": "COc1cccc(CCBr)c1", "product": "COc1c[c]cc(CCBr)c1 + [H]", "bond_dissociation_enthalpy_kcal_per_mol": 112.5}
{"substituent": "vinyl", "molecule": "C=CCCc1cccc(OC)c1", "product": "C=CCCc1c[c]cc(OC)c1 + [H]", "bond_dissociation_enthalpy_kcal_per_mol": 112.3}
{"substituent": "methylsulfonyl", "molecule": "COc1cccc(CCS(C)(=O)=O)c1", "product": "COc1c[c]cc(CCS(C)(=O)=O)c1 + [H]", "bond_dissociation_enthalpy_kcal_per_mol": 112.7}
{"substituent": "carboxy", "molecule": "COc1cccc(CCC(=O)O)c1", "product": "COc1c[c]cc(CCC(=O)O)c1 + [H]", "bond_dissociation_enthalpy_kcal_per_mol": 112.5}
{"substituent": "cyclopropyl", "molecule": "COc1cccc(CCC2CC2)c1", "product": "COc1c[c]cc(CCC2CC2)c1 + [H]", "bond_dissociation_enthalpy_kcal_per_mol": 112.2}
{"substituent": "trifluoromethyl", "molecule": "COc1cccc(CCC(F)(F)F)c1", "product": "COc1c[c]cc(CCC(F)(F)F)c1 + [H]", "bond_dissociation_enthalpy_kcal_per_mol": 112.5}
{"substituent": "hydroxymethyl", "molecule": "COc1cccc(CCCO)c1", "product": "COc1c[c]cc(CCCO)c1 + [H]", "bond_dissociation_enthalpy_kcal_per_mol": 112.4}
{"substituent": "acetamido", "molecule": "COc1cccc(CCNC(C)=O)c1", "product": "COc1c[c]cc(CCNC(C)=O)c1 + [H]", "bond_dissociation_enthalpy_kcal_per_mol": 112.5}
{"substituent": "methylthio", "molecule": "COc1cccc(CCSC)c1", "product": "COc1c[c]cc(CCSC)c1 + [H]", "bond_dissociation_enthalpy_kcal_per_mol": 112.5}
{"substituent": "chloro", "molecule": "COc1cccc(CCCl)c1", "product": "COc1c[c]cc(CCCl)c1 + [H]", "bond_dissociation_enthalpy_kcal_per_mol": 112.5}

{"substituent": "dimethylamino", "molecule": "COC(CC1CCC1)(OC)N(C)C", "product": "C[O] + CO[C](CC1CCC1)N(C)C", "bond_dissociation_enthalpy_kcal_per_mol": 87.5}
{"substituent": "silyl", "molecule": "COC([SiH3])(CC1CCC1)OC", "product": "C[O] + CO[C]([SiH3])CC1CCC1", "bond_dissociation_enthalpy_kcal_per_mol": 79.7}
{"substituent": "H", "molecule": "COC(CC1CCC1)OC", "product": "C[O] + CO[CH]CC1CCC1", "bond_dissociation_enthalpy_kcal_per_mol": 89.0}
{"substituent": "trimethylsilyl", "molecule": "COC(CC1CCC1)(OC)[Si](C)(C)C", "product": "C[O] + CO[C](CC1CCC1)[Si](C)(C)C", "bond_dissociation_enthalpy_kcal_per_mol": 80.1}
{"substituent": "allyl", "molecule": "C=CCC(CC1CCC1)(OC)OC", "product": "C=CC[C](CC1CCC1)OC + C[O]", "bond_dissociation_enthalpy_kcal_per_mol": 89.8}
{"substituent": "dimethylphosphino", "molecule": "COC(CC1CCC1)(OC)P(C)C", "product": "C[O] + CO[C](CC1CCC1)P(C)C", "bond_dissociation_enthalpy_kcal_per_mol": 82.5}

Proton affinity

{"substituent": "dihydroxyboryl", "molecule": "COOCB(O)O", "product": "C[OH+]OCB(O)O", "proton_affinity_kcal_per_mol": 191.6}
{"substituent": "phenyl", "molecule": "COOCc1ccccc1", "product": "C[OH+]OCc1ccccc1", "proton_affinity_kcal_per_mol": 188.9}
{"substituent": "4-nitrophenyl", "molecule": "COOCc1ccc([N+](=O)[O-])cc1", "product": "C[OH+]OCc1ccc([N+](=O)[O-])cc1", "proton_affinity_kcal_per_mol": 179.8}
{"substituent": "2-furyl", "molecule": "COOCc1ccco1", "product": "C[OH+]OCc1ccco1", "proton_affinity_kcal_per_mol": 189.8}
{"substituent": "propynyl", "molecule": "CC#CCOOC", "product": "CC#CCO[OH+]C", "proton_affinity_kcal_per_mol": 187.3}
{"substituent": "vinyl", "molecule": "C=CCOOC", "product": "C=CCO[OH+]C", "proton_affinity_kcal_per_mol": 186.1}
{"substituent": "ethynyl", "molecule": "C#CCOOC", "product": "C#CCO[OH+]C", "proton_affinity_kcal_per_mol": 182.2}
{"substituent": "bromo", "molecule": "COOCBr", "product": "C[OH+]OCBr", "proton_affinity_kcal_per_mol": 176.1}
{"substituent": "propargyl", "molecule": "C#CCCOOC", "product": "C#CCCO[OH+]C", "proton_affinity_kcal_per_mol": 191.0}
{"substituent": "allyl", "molecule": "C=CCCOOC", "product": "C=CCCO[OH+]C", "proton_affinity_kcal_per_mol": 192.2}
{"substituent": "hydroxy", "molecule": "COOCO", "product": "C[OH+]OCO", "proton_affinity_kcal_per_mol": 180.6}
{"substituent": "methoxy", "molecule": "COCOOC", "product": "COCO[OH+]C", "proton_affinity_kcal_per_mol": 185.3}
{"substituent": "isopropyl", "molecule": "COOCC(C)C", "product": "C[OH+]OCC(C)C", "proton_affinity_kcal_per_mol": 183.9}
{"substituent": "benzyl", "molecule": "COOCCc1ccccc1", "product": "C[OH+]OCCc1ccccc1", "proton_affinity_kcal_per_mol": 195.6}
{"substituent": "4-(trifluoromethyl)phenyl", "molecule": "COOCc1ccc(C(F)(F)F)cc1", "product": "C[OH+]OCc1ccc(C(F)(F)F)cc1", "proton_affinity_kcal_per_mol": 183.0}
{"substituent": "hydroxymethyl", "molecule": "COOCCO", "product": "C[OH+]OCCO", "proton_affinity_kcal_per_mol": 197.8}
{"substituent": "4-fluorophenyl", "molecule": "COOCc1ccc(F)cc1", "product": "C[OH+]OCc1ccc(F)cc1", "proton_affinity_kcal_per_mol": 186.2}
{"substituent": "methyl", "molecule": "CCOOC", "product": "CCO[OH+]C", "proton_affinity_kcal_per_mol": 182.9}
{"substituent": "phenoxy", "molecule": "COOCOc1ccccc1", "product": "C[OH+]OCOc1ccccc1", "proton_affinity_kcal_per_mol": 183.4}
{"substituent": "4-methoxyphenyl", "molecule": "COOCc1ccc(OC)cc1", "product": "COc1ccc(CO[OH+]C)cc1", "proton_affinity_kcal_per_mol": 192.4}